**Bonds broken and formed (calculated, isolated molecules, 298.15 K, bond dissociation enthalpies in kJ/mol, from a machine-learned potential, ±2 kJ/mol)**

Cc1cncc(N)c1 + O → NO + Cc1cccnc1; broken N-C in Cc1cncc(N)c1 434.5, O-H in O 496.4; formed N-O in NO 265.9, C-H in Cc1cccnc1 471.9; ΔH 930.9 - 737.8 = 193.1 kJ/mol

Cc1cncc(S)c1 + OO → CO + Oc1cncc(S)c1; broken C-C in Cc1cncc(S)c1 435.4, O-O in OO 209.5; formed C-O in CO 384.1, C-O in Oc1cncc(S)c1 465.8; ΔH 644.9 - 849.9 = -205.0 kJ/mol

Fc1cncc(Cl)c1 + S → Fc1cncc(Cl)c1S + [H][H]; broken C-H in Fc1cncc(Cl)c1 488.4, S-H in S 380.5; formed C-S in Fc1cncc(Cl)c1S 386.8, H-H in [H][H] 435.4; ΔH 868.9 - 822.2 = 46.7 kJ/mol

Nc1cncc(C=O)c1 + S → O=Cc1cncc(S)c1 + N; broken C-N in Nc1cncc(C=O)c1 440.3, S-H in S 380.5; formed C-S in O=Cc1cncc(S)c1 367.5, N-H in N 448.6; ΔH 820.8 - 816.1 = 4.7 kJ/mol

Nc1cncc(F)c1 + ClCl → NCl + Fc1cncc(Cl)c1; broken N-C in Nc1cncc(F)c1 437.3, Cl-Cl in ClCl 242.0; formed N-Cl in NCl 256.4, C-Cl in Fc1cncc(Cl)c1 400.5; ΔH 679.3 - 656.9 = 22.4 kJ/mol